## Bonds broken and formed, computed (isolated molecules, 298.15 K, bond dissociation enthalpies in kcal/mol, ±0.5 kcal/mol)

CCc1ccc2cc(O)oc2c1 + Br (hydrogen bromide) → CC(Br)c1ccc2cc(O)oc2c1 + [H][H] (hydrogen)
Broken: C-H in CCc1ccc2cc(O)oc2c1 86.3, Br-H in Br (hydrogen bromide) 87.2
Formed: C-Br in CC(Br)c1ccc2cc(O)oc2c1 58.0, H-H in [H][H] (hydrogen) 104.1
ΔH = 173.5 - 162.1 = 11.4 kcal/mol

ON=CCC1CCCC1 + ClCl (chlorine) → ON=CCl + ClCC1CCCC1 (chloromethylcyclopentane)
Broken: C-C in ON=CCC1CCCC1 97.1, Cl-Cl in ClCl (chlorine) 57.8
Formed: C-Cl in ON=CCl 89.8, C-Cl in ClCC1CCCC1 (chloromethylcyclopentane) 85.1
ΔH = 154.9 - 174.9 = -20.0 kcal/mol

NC(=O)CC(N)(O)c1ccc(F)cc1 + [H][H] (hydrogen) → NC(=O)CC(O)c1ccc(F)cc1 + N (ammonia)
Broken: C-N in NC(=O)CC(N)(O)c1ccc(F)cc1 78.2, H-H in [H][H] (hydrogen) 104.1
Formed: C-H in NC(=O)CC(O)c1ccc(F)cc1 83.3, N-H in N (ammonia) 107.2
ΔH = 182.3 - 190.5 = -8.2 kcal/mol

CCC(=O)CBr + OO (hydrogen peroxide) → O (water) + O=C(CBr)CCO
Broken: H-C in CCC(=O)CBr 101.9, O-O in OO (hydrogen peroxide) 50.1
Formed: H-O in O (water) 118.6, C-O in O=C(CBr)CCO 96.1
ΔH = 152.0 - 214.7 = -62.7 kcal/mol

CC(=C=O)c1ccncc1 + CCl (chloromethane) → CC(C)=C=O + Clc1ccncc1
Broken: C-C in CC(=C=O)c1ccncc1 105.5, C-Cl in CCl (chloromethane) 83.6
Formed: C-C in CC(C)=C=O 89.3, C-Cl in Clc1ccncc1 96.0
ΔH = 189.1 - 185.3 = 3.8 kcal/mol